# Conformers (calculated, gas phase, atoms numbered as in the SMILES, hydrogens last, ±0.1 kcal/mol)

## O=C(/C=C\c1ccc(F)cc1)CC(F)(F)F

| conformer | shape | energy above the lowest (kcal/mol) |
| --- | --- | --- |
| 1 | O1-C2-C3-C4 7°; C3-C4-C5-C6 178°; O1-C2-C12-C13 -104°; C2-C12-C13-F14 -65° | 0.00 |
| 2 | O1-C2-C3-C4 -20°; C3-C4-C5-C6 -166°; O1-C2-C12-C13 109°; C2-C12-C13-F14 -54° | 0.05 |
| 3 | O1-C2-C3-C4 -132°; C3-C4-C5-C6 35°; O1-C2-C12-C13 24°; C2-C12-C13-F14 55° | 0.14 |
| 4 | O1-C2-C3-C4 133°; C3-C4-C5-C6 -38°; O1-C2-C12-C13 87°; C2-C12-C13-F14 -62° | 0.33 |

## [O-]/[O+]=C/C1CC1

| conformer | shape | energy above the lowest (kcal/mol) |
| --- | --- | --- |
| 1 | O2-C3-C4-C5 -146° | 0.00 |
| 2 | O2-C3-C4-C5 34° | 0.49 |

## [O-]/[O+]=C\C1CC1

| conformer | shape | energy above the lowest (kcal/mol) |
| --- | --- | --- |
| 1 | O2-C3-C4-C5 36° | 0.00 |
| 2 | O2-C3-C4-C5 -148° | 0.67 |